Reaction enthalpies from bond strengths (computed, isolated molecules, 298.15 K, bond dissociation enthalpies in kJ/mol, machine-learned potential, ±2 kJ/mol)

CCC1CCN(S)CC1 + Cl (hydrogen chloride) -> SN1CCC(Cl)CC1 + CC (ethane): ΔH 18.9 kJ/mol
  broken: C-C in CCC1CCN(S)CC1 369.3, Cl-H in Cl (hydrogen chloride) 431.1
  formed: C-Cl in SN1CCC(Cl)CC1 358.7, C-H in CC (ethane) 422.8